One bond to hydrogen stretched or pressed: calculated positions (bohr) and forces (hartree/bohr, ±0.00018); atoms in the order of the SMILES, hydrogens last

| molecule | bond | relaxed length (bohr) | length (bohr) | force on H, away from its neighbour (hartree/bohr) | energy above the relaxed shape (hartree) |
| --- | --- | --- | --- | --- | --- |
| O=C(O)C[C@H]1C[C@@H]1/C=C\C1CC1 | C12–H26 | 2.040 | 2.446 | -0.0810 | 0.0202 |

# O=C(O)C[C@H]1C[C@@H]1/C=C\C1CC1

O1: at (3.706, 3.929, 2.342); force (0.0000, 0.0000, -0.0002)
C2: at (2.223, 3.276, 3.936); force (-0.0004, 0.0002, 0.0000)
O3: at (2.896, 1.828, 5.926); force (0.0001, -0.0001, 0.0000)
C4: at (-0.558, 3.859, 3.954); force (0.0005, 0.0000, 0.0004)
C5: at (-2.057, 1.528, 3.273); force (-0.0003, -0.0001, 0.0001)
C6: at (-4.432, 1.801, 1.763); force (0.0000, -0.0004, 0.0000)
C7: at (-2.095, 0.703, 0.541); force (-0.0002, 0.0001, -0.0001)
C8: at (-2.035, -2.014, -0.064); force (-0.0003, 0.0005, 0.0005)
C9: at (-0.620, -3.115, -1.846); force (0.0010, -0.0005, -0.0003)
C10: at (1.187, -1.852, -3.544); force (0.0020, 0.0011, 0.0003)
C11: at (1.409, -2.773, -6.237); force (0.0027, 0.0017, -0.0004)
C12: at (3.490, -3.305, -4.394); force (0.0612, 0.0395, -0.0080)
H13: at (4.672, 1.468, 5.717); force (0.0000, 0.0000, 0.0000)
H14: at (-1.102, 4.544, 5.820); force (0.0001, 0.0000, -0.0001)
H15: at (-0.884, 5.344, 2.572); force (-0.0001, 0.0000, 0.0000)
H16: at (-2.008, 0.024, 4.656); force (0.0001, 0.0001, -0.0001)
H17: at (-5.965, 0.511, 2.156); force (-0.0001, 0.0000, -0.0001)
H18: at (-5.003, 3.680, 1.210); force (0.0001, 0.0001, 0.0000)
H19: at (-1.102, 1.948, -0.739); force (0.0000, 0.0000, 0.0000)
H20: at (-3.264, -3.203, 1.066); force (-0.0001, -0.0001, 0.0001)
H21: at (-0.785, -5.145, -2.088); force (-0.0001, 0.0000, 0.0000)
H22: at (1.469, 0.149, -3.259); force (-0.0004, -0.0001, -0.0002)
H23: at (1.737, -1.378, -7.687); force (-0.0004, -0.0002, 0.0002)
H24: at (0.202, -4.323, -6.787); force (0.0000, -0.0009, -0.0002)
H25: at (3.686, -5.215, -3.705); force (0.0033, 0.0008, 0.0001)
H26: at (5.586, -2.066, -4.625); force (-0.0689, -0.0418, 0.0079)